Geometry (calculated, isolated molecules, Å, at the energy minimum):

**O=C(N[C@H]1CNc2ccsc21)[C@H]1CCCCS1, C12H16N2OS2**

Rotational constants (GHz): 0.859, 0.223, 0.209

33
O=C(N[C@H]1CNc2ccsc21)[C@H]1CCCCS1 C12H16N2OS2
O -0.58 -1.06 0.20
C -0.18 -0.08 -0.42
N 1.01 0.50 -0.21
C 2.04 -0.05 0.67
C 1.54 -0.47 2.09
N 1.43 -1.94 2.14
C 2.17 -2.38 1.03
C 2.55 -3.66 0.56
C 3.25 -3.57 -0.61
S 3.46 -1.94 -1.14
C 2.60 -1.36 0.22
C -1.04 0.52 -1.55
C -2.53 0.36 -1.24
C -2.98 1.24 -0.08
C -2.77 2.73 -0.34
C -1.30 3.07 -0.56
S -0.62 2.22 -2.01
H 1.24 1.29 -0.79
H 2.79 0.74 0.77
H 2.30 -0.16 2.81
H 0.60 0.01 2.35
H 0.46 -2.20 2.01
H 2.32 -4.60 1.05
H 3.68 -4.37 -1.19
H -0.80 -0.07 -2.44
H -2.72 -0.68 -1.00
H -3.09 0.62 -2.14
H -4.04 1.05 0.12
H -2.44 0.95 0.83
H -3.13 3.31 0.52
H -3.35 3.04 -1.21
H -1.16 4.13 -0.76
H -0.71 2.80 0.31

**O=C(N[C@H]1CNc2ccsc2C1)c1cc2cccnc2cn1, C16H14N4OS**

Rotational constants (GHz): 0.572, 0.122, 0.115

36
O=C(N[C@H]1CNc2ccsc2C1)c1cc2cccnc2cn1 C16H14N4OS
O -2.09 1.17 1.09
C -1.09 0.90 0.44
N -1.10 0.46 -0.82
C -2.34 0.18 -1.51
C -2.06 0.19 -3.01
N -1.00 -0.76 -3.30
C -1.25 -2.05 -2.79
C -0.58 -3.23 -3.22
C -0.97 -4.32 -2.49
S -2.12 -3.91 -1.29
C -2.12 -2.26 -1.76
C -2.92 -1.18 -1.10
C 0.29 1.07 1.03
C 0.41 1.55 2.31
C 1.71 1.69 2.85
C 1.97 2.18 4.16
C 3.28 2.27 4.56
C 4.31 1.88 3.67
N 4.10 1.43 2.46
C 2.81 1.33 2.05
C 2.55 0.85 0.74
N 1.34 0.72 0.24
H -0.22 0.20 -1.25
H -3.05 0.97 -1.26
H -1.73 1.18 -3.33
H -3.00 -0.05 -3.53
H -0.73 -0.77 -4.27
H 0.15 -3.27 -4.01
H -0.63 -5.34 -2.59
H -2.89 -1.25 -0.01
H -3.97 -1.22 -1.39
H -0.48 1.80 2.87
H 1.16 2.46 4.80
H 3.53 2.63 5.55
H 5.34 1.95 3.99
H 3.39 0.57 0.12

**O=C(N[C@H]1CNc2n[nH]nc2C1)N[C@H]1C[C@H]2CCCC[C@H]21, C14H22N6O**

Rotational constants (GHz): 0.586, 0.161, 0.146

43
O=C(N[C@H]1CNc2n[nH]nc2C1)N[C@H]1C[C@H]2CCCC[C@H]21 C14H22N6O
O 1.48 1.81 -2.41
C 0.92 1.11 -1.58
N -0.15 0.33 -1.88
C -0.79 0.43 -3.17
C -1.67 -0.81 -3.35
N -2.61 -0.91 -2.22
C -3.32 0.28 -2.05
N -4.46 0.42 -1.38
N -4.66 1.74 -1.46
N -3.75 2.44 -2.12
C -2.87 1.53 -2.51
C -1.62 1.71 -3.30
N 1.36 1.02 -0.28
C 0.60 0.45 0.80
C 0.48 -1.09 0.94
C 0.54 -0.88 2.47
C 1.20 -1.90 3.38
C 2.72 -1.92 3.23
C 3.29 -0.51 3.34
C 2.77 0.34 2.18
C 1.25 0.47 2.21
H -0.66 -0.15 -1.15
H -0.01 0.43 -3.93
H -1.05 -1.71 -3.35
H -2.19 -0.74 -4.31
H -3.19 -1.73 -2.23
H -5.47 2.17 -1.05
H -1.04 2.56 -2.95
H -1.86 1.89 -4.36
H 2.08 1.69 -0.06
H -0.40 0.90 0.86
H 1.38 -1.57 0.55
H -0.40 -1.58 0.52
H -0.48 -0.68 2.82
H 0.96 -1.64 4.42
H 0.78 -2.89 3.20
H 3.15 -2.57 4.00
H 3.00 -2.34 2.26
H 2.99 -0.06 4.29
H 4.38 -0.53 3.32
H 3.09 -0.13 1.25
H 3.23 1.34 2.20
H 0.95 1.30 2.86

**O=C(N[C@H]1CO1)[C@]12C[C@@H](C(F)(F)C(F)(F)F)C[C@H]1CCN2, C12H15F5N2O2**

Rotational constants (GHz): 0.645, 0.154, 0.141

36
O=C(N[C@H]1CO1)[C@]12C[C@@H](C(F)(F)C(F)(F)F)C[C@H]1CCN2 C12H15F5N2O2
O -1.97 -0.81 -0.86
C -1.30 -1.05 0.12
N -1.44 -2.16 0.89
C -2.49 -3.08 0.70
C -2.50 -4.36 1.40
O -3.37 -3.28 1.79
C -0.15 -0.14 0.54
C -0.52 1.33 0.25
C 0.09 1.61 -1.13
C 0.17 3.09 -1.41
F 0.96 3.72 -0.51
F -1.06 3.64 -1.32
C 0.72 3.46 -2.80
F 0.64 4.77 -3.00
F 0.02 2.85 -3.75
F 1.99 3.10 -2.92
C 1.43 0.88 -1.05
C 1.10 -0.44 -0.34
C 2.17 -0.90 0.66
C 1.74 -0.22 1.95
N 0.29 -0.41 1.92
H -0.88 -2.18 1.73
H -2.96 -2.97 -0.27
H -1.70 -4.57 2.10
H -2.99 -5.22 0.97
H -1.59 1.50 0.27
H -0.04 1.97 0.99
H -0.55 1.16 -1.89
H 1.89 0.72 -2.02
H 2.13 1.47 -0.44
H 0.88 -1.21 -1.08
H 3.18 -0.63 0.35
H 2.13 -1.98 0.79
H 2.03 0.84 1.93
H 2.17 -0.68 2.84
H -0.19 0.19 2.58